# Proton affinities (calculated, isolated molecules, 298.15 K, ±0.5 kcal/mol)

## COC1CN(S)CCO1

ion formed,atom,proton affinity (kcal/mol)
COC1C[NH+](S)CCO1,N,219.5
C[OH+]C1CN(S)CCO1,O,197.7
COC1CN(S)CC[OH+]1,O,196.5
COC1CN([SH2+])CCO1,S,191.6

## COC1CNCCO1

ion formed,atom,proton affinity (kcal/mol)
COC1C[NH2+]CCO1,N,221.3
COC1CNCC[OH+]1,O,201.5